**Reaction thermochemistry (calculated, gas phase, 298.15 K, ±0.03 eV)**

| reaction | type | ΔH (eV) | ΔG (eV) |
| --- | --- | --- | --- |
| CC(=O)OC(C)C(F)F + methane (C) → CC(F)F + ethyl acetate (CCOC(C)=O) | exchange of groups with methane | 0.098 | -0.010 |
| CC(=O)OC(C)C(F)F + water (O) → acetic acid (CC(=O)O) + CC(O)C(F)F | hydrolysis of the C(=O)-O bond | 0.068 | 0.014 |
| CC(=O)OC(C)C(F)F + chlorine (ClCl) → CC(=O)OC(C)C(F)(F)Cl + hydrogen chloride (Cl) | chlorination of a saturated carbon | -1.262 | -1.224 |
| CC(=O)OC(C)C(F)F + chlorine (ClCl) → CC(=O)OC(CCl)C(F)F + hydrogen chloride (Cl) | chlorination of a saturated carbon | -1.114 | -1.094 |
| CC(=O)OC(C)C(N)=O + water (O) → acetic acid (CC(=O)O) + CC(O)C(N)=O | hydrolysis of the C(=O)-O bond | 0.085 | -0.005 |
| CC(=O)OC(C)C(N)=O + chlorine (ClCl) → CC(OC(=O)CCl)C(N)=O + hydrogen chloride (Cl) | chlorination of a saturated carbon | -1.023 | -1.008 |
| CC(=O)OC(C)C(N)=O + methane (C) → ethane (CC) + CC(OC=O)C(N)=O | exchange of groups with methane | 0.438 | 0.404 |
| CC(=O)OC(C)C(N)=O + water (O) → CC(=O)OC(C)C(=O)O + ammonia (N) | hydrolysis of the C(=O)-N bond | 0.104 | 0.100 |
| CC(=O)OC(C)C(N)=O + chlorine (ClCl) → CC(=O)OC(C)(Cl)C(N)=O + hydrogen chloride (Cl) | chlorination of a saturated carbon | -1.228 | -1.178 |